**Geometry, calculated (isolated molecules, Å, at the energy minimum)**

26
C11H11NO3
H 1.6083 -0.5785 -1.0878
O 3.3706 0.9152 -1.6058
H -0.5439 -1.8659 1.9187
C -1.6443 0.5194 1.2605
H 3.3547 2.8208 0.2153
H -2.0688 0.1254 2.1846
O 1.5712 0.1643 -0.4690
C 2.5203 1.0527 -0.7693
H 0.3878 0.7507 2.0068
H -0.1294 -3.4663 -2.0319
H 0.1920 -3.6774 0.4161
C -0.4237 1.3680 1.6192
N 1.3675 2.7290 0.6345
H -2.3948 1.1568 0.7955
C -1.0713 -1.5392 -1.8874
C 2.4213 2.2810 0.0957
C -1.4888 -0.5206 -1.0363
C -0.4532 -2.6744 -1.3712
O -0.5651 2.4395 -0.5320
C -1.2927 -0.6198 0.3402
C 0.0883 2.1636 0.4436
C -0.6929 -1.7718 0.8498
H -1.9408 0.3740 -1.4413
H -0.6740 2.0901 2.4003
C -0.2722 -2.7920 0.0045
H -1.2260 -1.4446 -2.9532

Structure: O=C(O)/C=N\C(=O)CCc1ccccc1